Deprotonation enthalpies of OB(O)n1cc(Br)cn1 (computed, isolated molecules, 298.15 K, from a machine-learned potential, ±0.5 kcal/mol):

ion formed: atom, deprotonation enthalpy (kcal/mol)
- [O-]B(O)n1cc(Br)cn1: O, 336.8